Conformers (computed, gas phase, atoms numbered as in the SMILES, hydrogens last, ±0.1 kcal/mol)

O=[N+]([O-])c1ccc(Cc2ccccc2)nn1

conformer  shape                                                  energy above the lowest (kcal/mol)
1          O1-N2-C4-C5 -3°; C6-C7-C8-C9 -62°; C7-C8-C9-C10 111°   0.00
2          O1-N2-C4-C5 -169°; C6-C7-C8-C9 75°; C7-C8-C9-C10 64°   0.02
3          O1-N2-C4-C5 -14°; C6-C7-C8-C9 -69°; C7-C8-C9-C10 109°  0.03

OCc1ccc(C2CC2)nn1

conformer  shape                                                                                   energy above the lowest (kcal/mol)
1          H12-O1-C2-C3 4°; O1-C2-C3-C4 177°; C5-C6-C7-C8 146°; hydrogen bond O1-H···N11 1.98 Å    0.00
2          H12-O1-C2-C3 -68°; O1-C2-C3-C4 -49°; C5-C6-C7-C8 145°                                   1.74
3          H12-O1-C2-C3 -179°; O1-C2-C3-C4 0°; C5-C6-C7-C8 145°                                    1.84
4          H12-O1-C2-C3 0°; O1-C2-C3-C4 -180°; C5-C6-C7-C8 -111°; hydrogen bond O1-H···N11 1.98 Å  3.35

OCc1ccc(Cl)nn1

conformer  shape                                                                energy above the lowest (kcal/mol)
1          H10-O1-C2-C3 -1°; O1-C2-C3-C4 -179°; hydrogen bond O1-H···N9 1.99 Å  0.00
2          H10-O1-C2-C3 178°; O1-C2-C3-C4 -1°                                   1.11
3          H10-O1-C2-C3 67°; O1-C2-C3-C4 72°                                    1.47

OCc1ccc(F)nn1

conformer  shape                                                               energy above the lowest (kcal/mol)
1          H10-O1-C2-C3 0°; O1-C2-C3-C4 -180°; hydrogen bond O1-H···N9 2.00 Å  0.00
2          H10-O1-C2-C3 180°; O1-C2-C3-C4 -1°                                  1.14
3          H10-O1-C2-C3 67°; O1-C2-C3-C4 72°                                   1.35

OCc1ccc(O)nn1

conformer  shape                                                                                 energy above the lowest (kcal/mol)
1          H10-O1-C2-C3 1°; O1-C2-C3-C4 179°; C5-C6-O7-H15 180°; hydrogen bond O1-H···N9 1.99 Å  0.00
2          H10-O1-C2-C3 64°; O1-C2-C3-C4 75°; C5-C6-O7-H15 -180°                                 1.46
3          H10-O1-C2-C3 -179°; O1-C2-C3-C4 -1°; C5-C6-O7-H15 -180°                               1.70
4          H10-O1-C2-C3 1°; O1-C2-C3-C4 179°; C5-C6-O7-H15 -1°; hydrogen bond O1-H···N9 1.99 Å   6.09
5          H10-O1-C2-C3 -65°; O1-C2-C3-C4 -75°; C5-C6-O7-H15 0°                                  7.50

Oc1ccc(C2CC2)nn1

conformer  shape                                 energy above the lowest (kcal/mol)
1          H11-O1-C2-C3 -180°; C4-C5-C6-C7 146°  0.00
2          H11-O1-C2-C3 -180°; C4-C5-C6-C7 -34°  1.05
3          H11-O1-C2-C3 0°; C4-C5-C6-C7 -145°    6.03